Geometry of CC(=O)NCC(=N)OCS, C5H10N2O2S, calculated (isolated molecules, Å, at the energy minimum)

20
C5H10N2O2S
H 2.985 0.035 3.121
O 1.950 -0.079 1.405
H -0.089 -0.951 3.418
H -3.244 -0.154 -2.260
H -0.245 1.349 -1.781
C -2.282 0.116 -2.688
C 0.786 0.204 0.792
H 1.059 -1.106 -0.848
N -0.204 0.401 -1.457
C 0.933 -0.035 -0.693
H 1.835 0.467 -1.039
N -0.236 0.596 1.426
H -2.218 -0.336 -3.676
C 1.942 0.035 2.826
S 1.163 -1.348 3.670
H -2.218 1.197 -2.787
C -1.192 -0.468 -1.826
H -0.998 0.748 0.772
O -1.183 -1.635 -1.486
H 1.456 0.963 3.113

Rotational constants (GHz): 2.720, 0.472, 0.445